Geometry and vibrations of Br[C@H]1CC[C@@H]2NCCC[C@H]12, C8H14BrN (computed, isolated molecules, Å, at the energy minimum):

Harmonic vibrations (cm^-1): 41, 102, 143, 208, 265, 306, 326, 382, 410, 464, 521, 606, 722, 747, 769, 810, 853, 882, 890, 930, 942, 961, 1001, 1008, 1066, 1068, 1091, 1112, 1147, 1162, 1180, 1191, 1218, 1238, 1268, 1285, 1305, 1307, 1327, 1334, 1352, 1365, 1374, 1386, 1404, 1417, 1476, 1488, 1493, 1496, 1509, 1512, 2933, 2958, 3025, 3039, 3045, 3058, 3076, 3079, 3086, 3094, 3102, 3126, 3150, 3528
Zero-point energy: 563.2 kJ/mol
Entropy at 298.15 K (vibrations below 60 cm^-1 counted as 60): 402.7 J/(mol K)
Rotational constants (GHz): 1.649, 0.639, 0.507

24
Br[C@H]1CC[C@@H]2NCCC[C@H]12
H -2.4400 -1.5722 -1.4033
Br 2.2586 -2.4658 0.5227
H 0.7541 2.1759 1.6000
C 0.1726 1.0630 -0.1715
H 1.6746 0.1832 2.5359
C 1.1168 -0.8987 0.7340
H 0.1009 1.7380 -1.0364
H -1.6895 -1.7065 0.1805
H 2.8901 0.2015 1.2692
C -0.3301 -1.1224 -1.4004
C -2.1171 0.3052 -0.3990
C -1.7047 -1.1177 -0.7383
H 0.2636 -1.2617 1.2956
H -0.4182 -0.6773 -2.3951
C 1.8196 0.2491 1.4603
H 1.5885 -0.1641 -1.2056
N -1.1180 0.8899 0.4894
C 1.2130 1.5355 0.8474
H 1.9852 2.1185 0.3469
H -2.2236 0.8813 -1.3321
H -1.4372 1.7849 0.8355
H 0.0350 -2.1411 -1.5397
H -3.0806 0.3159 0.1094
C 0.6863 -0.3146 -0.6055